Geometry (calculated, gas phase, Å, at the energy minimum)

20
C5H11N2OP
H -0.731 4.303 -0.322
H 0.054 -2.288 1.392
C 0.070 2.814 0.790
O -1.700 1.657 -0.357
H -1.574 3.968 1.007
H -1.111 -2.923 -0.870
C 0.192 -0.333 -0.737
P 1.125 -1.887 -0.773
H 1.688 -1.628 1.558
H 0.217 2.575 1.845
H -0.425 -2.640 -2.485
C -0.200 -2.955 -1.467
C 1.069 -2.327 1.000
H 1.476 -3.329 1.126
N -0.630 4.071 0.658
H -0.292 -0.026 -1.673
N 0.143 0.420 0.294
H 1.072 2.894 0.366
H 0.165 -3.980 -1.508
C -0.607 1.616 0.158
SMILES: CP(C)/C=N/C(=O)CN

25
C9H12NOPS
H 1.521 2.436 2.367
H 1.104 -0.262 3.515
N 1.439 0.394 -1.109
C 1.098 -0.232 -2.321
H -0.507 1.012 -2.950
C 1.796 -0.343 -0.132
C -1.957 0.481 -0.730
H 0.433 1.869 1.070
C -0.365 -0.038 -2.691
C 1.471 1.961 1.388
O 1.890 -0.813 -3.021
H -1.960 1.551 -0.877
H 1.313 -1.673 2.482
C -2.453 -1.537 0.293
C 1.054 -0.615 2.486
C -1.275 -0.373 -1.550
H -0.563 -0.643 -3.573
H -3.244 0.313 1.068
H -2.861 -2.283 0.954
H 0.037 -0.491 2.110
S -1.460 -2.002 -1.023
P 2.281 0.325 1.486
H 2.004 2.583 0.673
C -2.640 -0.186 0.326
H 1.841 -1.433 -0.240
SMILES: CP(C)/C=N/C(=O)Cc1cccs1

22
C6H9F3NO2P
C 0.445 -2.752 -1.558
C -0.797 -0.702 0.582
O -0.501 -1.646 1.278
H -2.161 -1.638 -0.739
N -0.443 0.637 0.927
O -0.237 2.122 2.682
F 1.425 2.706 1.308
C -0.564 0.916 2.147
H 1.558 -0.227 -0.738
P -0.258 -1.163 -2.138
H 1.914 -0.197 -2.474
H -0.306 -3.536 -1.639
C -1.458 -0.808 -0.749
F -0.551 3.461 0.921
H 1.275 -3.012 -2.215
C 1.136 -0.043 -1.726
H -1.976 0.117 -0.996
H -0.938 0.257 2.923
H 0.799 -2.707 -0.528
H 0.811 0.994 -1.781
C 0.293 3.092 1.868
F 0.536 4.130 2.644
SMILES: CP(C)CC(=O)/N=C/OC(F)(F)F

22
C6H9F3NO2P
H -0.001 2.230 -1.657
H 1.666 -1.578 2.544
H -3.021 0.970 -1.525
H -2.058 -1.402 0.387
C -2.723 1.349 -0.547
F 2.351 0.884 2.576
O 1.939 -0.426 0.825
P -1.058 0.752 -0.060
H -2.715 2.438 -0.576
C -1.357 -1.059 -0.374
C -0.132 1.150 -1.592
C -0.087 -1.850 -0.277
C 1.295 -1.415 1.540
N 0.352 -2.075 1.054
H -1.778 -1.209 -1.368
O 0.498 -2.317 -1.221
H -0.652 0.798 -2.484
C 2.870 0.293 1.504
H -3.458 1.039 0.196
H 0.854 0.690 -1.554
F 3.340 1.211 0.690
F 3.874 -0.474 1.920
SMILES: CP(C)CC(=O)/N=C\OC(F)(F)F

29
C11H14NO2P
O 2.445 -0.283 1.308
C -0.749 -0.547 3.101
H 0.527 0.036 -3.797
C -0.735 -1.897 3.441
C 0.297 0.005 2.372
H 2.227 -2.759 2.012
H -2.189 2.877 -3.053
H -0.467 2.778 -2.616
C -1.263 2.322 -3.204
H -1.002 2.383 -4.260
H 0.121 -1.147 -2.527
O 1.672 1.654 -2.114
C 2.241 0.155 0.063
H 3.139 0.606 -0.350
H -1.813 -0.172 -0.435
C 1.347 -0.816 1.990
H -1.147 1.467 -0.473
C -1.862 0.791 -0.941
C 1.386 -2.157 2.323
H 0.300 1.049 2.096
H -1.576 0.080 3.403
H 0.350 -3.745 3.320
C 1.094 0.623 -1.837
C 0.333 -2.698 3.055
P -1.570 0.575 -2.742
H -1.552 -2.320 4.006
H -2.867 1.196 -0.818
C 0.176 -0.089 -2.774
N 1.138 0.034 -0.550
SMILES: CP(C)CC(=O)/N=C/Oc1ccccc1

19
C5H10NOPS
H 0.445 -1.152 -1.162
H 0.898 1.841 0.736
P 0.181 1.284 -1.516
H -0.648 -1.265 2.985
C 0.349 -1.249 2.542
H -0.817 2.235 0.455
H 2.493 -2.013 2.494
H -1.896 -0.039 -1.383
C -1.514 0.779 -1.994
N 0.639 -0.525 1.533
O -1.604 -0.182 1.046
C -0.043 1.479 0.328
H 1.996 -0.296 -1.149
H -1.492 0.470 -3.040
S 1.483 -2.295 3.328
C -0.461 0.220 1.008
C 1.018 -0.347 -1.623
H 1.160 -0.575 -2.679
H -2.188 1.630 -1.909
SMILES: CP(C)CC(=O)/N=C/S